Distorted molecules, calculated positions (bohr) and forces (hartree/bohr, ±0.00018). Atoms in the order of the SMILES, hydrogens last

# COC(=O)C#CCc1ccc(C(F)(F)F)cc1

Energy above the relaxed shape: 0.0148 hartree

Positions:
C1 9.937 -1.911 -1.713
O2 7.237 -1.695 -1.612
C3 6.010 -3.742 -2.453
O4 7.020 -5.625 -3.228
C5 3.302 -3.391 -2.311
C6 1.034 -3.180 -2.243
C7 -1.704 -2.910 -2.163
C8 -2.653 -0.757 -0.533
C9 -5.252 -0.524 -0.160
C10 -6.229 1.428 1.293
C11 -4.593 3.166 2.391
C12 -5.370 5.374 3.831
F13 -4.213 5.767 5.974
F14 -7.980 4.936 4.672
F15 -5.611 7.485 2.571
C16 -2.001 2.953 2.036
C17 -1.036 0.994 0.577
H18 10.650 -0.136 -0.988
H19 10.569 -3.483 -0.555
H20 10.552 -2.208 -3.650
H21 -2.529 -4.682 -1.501
H22 -2.384 -2.645 -4.095
H23 -6.523 -1.882 -1.009
H24 -8.240 1.588 1.582
H25 -0.738 4.301 2.904
H26 0.981 0.822 0.305

Forces:
C1 0.0002 -0.0002 -0.0006
O2 -0.0004 -0.0001 0.0001
C3 -0.0005 0.0010 0.0004
O4 0.0006 -0.0009 -0.0004
C5 0.0002 0.0002 0.0000
C6 0.0001 -0.0001 0.0000
C7 -0.0003 -0.0002 -0.0001
C8 0.0007 0.0004 0.0001
C9 0.0008 0.0020 0.0017
C10 -0.0037 0.0015 0.0008
C11 0.0256 -0.0079 -0.0119
C12 -0.1022 -0.0083 0.0350
F13 0.0228 0.0050 0.0030
F14 0.0351 0.0011 -0.0137
F15 0.0163 0.0131 -0.0107
C16 0.0025 -0.0072 -0.0045
C17 0.0018 -0.0009 -0.0003
H18 0.0001 0.0002 0.0002
H19 0.0000 -0.0001 0.0002
H20 -0.0001 0.0000 0.0003
H21 0.0002 0.0003 0.0000
H22 0.0000 0.0000 0.0001
H23 -0.0003 0.0000 0.0002
H24 0.0000 0.0010 0.0004
H25 0.0005 0.0002 -0.0001
H26 0.0000 -0.0002 0.0000

# COCC=C=CCCO

Energy above the relaxed shape: 0.1705 hartree

Positions:
C1 -3.703 2.779 3.235
O2 -2.257 1.795 1.271
C3 -3.762 -0.028 0.191
C4 -2.451 -1.065 -2.172
C5 -0.295 -0.485 -2.943
C6 2.051 -0.038 -3.336
C7 4.397 -1.036 -1.766
C8 3.998 -1.912 0.458
O9 2.860 -0.219 2.420
H10 -4.268 1.724 4.415
H11 -4.895 4.135 2.674
H12 -1.987 4.081 4.250
H13 -4.816 -1.321 1.376
H14 -5.440 0.991 -0.814
H15 -3.206 -2.814 -2.868
H16 2.681 1.540 -4.753
H17 5.868 0.785 -1.446
H18 5.541 -2.432 -2.969
H19 2.632 -3.598 0.042
H20 5.430 -2.648 1.489
H21 1.359 0.358 1.749

Forces:
C1 0.2000 0.1812 -0.0863
O2 -0.0090 -0.0250 0.0087
C3 -0.0360 0.0290 -0.0918
C4 -0.0668 -0.0464 0.0545
C5 0.0531 0.0149 -0.0065
C6 0.0732 0.0454 -0.0234
C7 0.0834 0.1321 -0.2014
C8 -0.1334 -0.0906 0.1790
O9 0.0503 -0.0314 -0.0158
H10 -0.0806 -0.1575 0.1567
H11 -0.0550 0.0436 -0.0279
H12 -0.0509 -0.0318 -0.0143
H13 0.0165 -0.0129 0.0103
H14 0.0154 -0.0080 0.0190
H15 -0.0122 -0.0034 -0.0078
H16 -0.0162 -0.0340 0.0240
H17 -0.0372 -0.0384 -0.0204
H18 -0.0171 0.0194 0.0148
H19 0.0122 0.0180 0.0232
H20 0.0527 -0.0235 0.0209
H21 -0.0424 0.0192 -0.0155